**Computed bond dissociation enthalpies (gas phase, 298.15 K, from a machine-learned potential, ±0.5 kcal/mol)**

Nc1ccc(Cl)[nH]1

bond  radicals formed                          bond dissociation enthalpy (kcal/mol)
N-H   NC1=CC=C(Cl)[N]1 + hydrogen atom, [H]    74.3
N-H   [NH]c1ccc(Cl)[nH]1 + hydrogen atom, [H]  77.8
C-Cl  Nc1cc[c][nH]1 + chlorine atom, [Cl]      101.4
C-N   amino radical, [NH2] + Clc1cc[c][nH]1    108.8
C-H   Nc1[c]cc(Cl)[nH]1 + hydrogen atom, [H]   119.5
C-H   Nc1c[c]c(Cl)[nH]1 + hydrogen atom, [H]   120.3

Nc1ccc(F)[nH]1

bond  radicals formed                         bond dissociation enthalpy (kcal/mol)
N-H   NC1=CC=C(F)[N]1 + hydrogen atom, [H]    70.7
N-H   [NH]c1ccc(F)[nH]1 + hydrogen atom, [H]  77.2
C-N   amino radical, [NH2] + Fc1cc[c][nH]1    108.9
C-H   Nc1[c]cc(F)[nH]1 + hydrogen atom, [H]   119.5
C-H   Nc1c[c]c(F)[nH]1 + hydrogen atom, [H]   120.8
C-F   Nc1cc[c][nH]1 + fluorine atom, [F]      128.6

O=C(O)c1ccc(C(=O)O)[nH]1

bond  radicals formed                                   bond dissociation enthalpy (kcal/mol)
N-H   O=C(O)C1=CC=C(C(=O)O)[N]1 + hydrogen atom, [H]    103.3
C-O   O=[C]c1ccc(C(=O)O)[nH]1 + hydroxyl radical, [OH]  110.3
O-H   [O]C(=O)c1ccc(C(=O)O)[nH]1 + hydrogen atom, [H]   111.7
C-C   O=[C]O + O=C(O)c1cc[c][nH]1                       115.4
C-H   O=C(O)c1[c]cc(C(=O)O)[nH]1 + hydrogen atom, [H]   120.6

O=C(O)c1ccc(O)[nH]1

bond  radicals formed                              bond dissociation enthalpy (kcal/mol)
O-H   [O]c1ccc(C(=O)O)[nH]1 + hydrogen atom, [H]   71.3
N-H   O=C(O)C1=CC=C(O)[N]1 + hydrogen atom, [H]    86.4
C-O   O=[C]c1ccc(O)[nH]1 + hydroxyl radical, [OH]  109.2
O-H   [O]C(=O)c1ccc(O)[nH]1 + hydrogen atom, [H]   109.6
C-O   O=C(O)c1cc[c][nH]1 + hydroxyl radical, [OH]  116.7
C-C   O=[C]O + Oc1cc[c][nH]1                       119.4
C-H   O=C(O)c1[c]cc(O)[nH]1 + hydrogen atom, [H]   120.1
C-H   O=C(O)c1c[c]c(O)[nH]1 + hydrogen atom, [H]   120.4